## Calculated bond lengths and angles (isolated molecules, atoms numbered as in the SMILES, hydrogens last)

### C#C/C(Cc1ccc(F)cc1)=N/O

| bond | length (Å) |
| --- | --- |
| C1#C2 | 1.206 |
| C2-C3 | 1.430 |
| C3-C4 | 1.508 |
| C4-C5 | 1.510 |
| C5:C6 | 1.395 |
| C6:C7 | 1.389 |
| C7:C8 | 1.383 |
| C8-F9 | 1.344 |
| C8:C10 | 1.382 |
| C10:C11 | 1.391 |
| C3=N12 | 1.285 |
| N12-O13 | 1.398 |
| C11:C5 | 1.393 |

| angle | value (degrees) |
| --- | --- |
| C1-C2-C3 | 175.2 |
| C2-C3-C4 | 118.0 |
| C2-C3-N12 | 116.1 |
| C4-C3-N12 | 126.0 |
| C3-C4-C5 | 110.7 |
| C4-C5-C6 | 120.2 |
| C4-C5-C11 | 120.8 |
| C6-C5-C11 | 119.0 |
| C5-C6-C7 | 120.9 |
| C6-C7-C8 | 118.5 |
| C7-C8-F9 | 118.8 |
| C7-C8-C10 | 122.3 |
| F9-C8-C10 | 118.9 |
| C8-C10-C11 | 118.4 |

### C#C/C(Cc1ccc(F)cc1)=N\O

| bond | length (Å) |
| --- | --- |
| C1#C2 | 1.206 |
| C2-C3 | 1.429 |
| C3-C4 | 1.503 |
| C4-C5 | 1.509 |
| C5:C6 | 1.395 |
| C6:C7 | 1.388 |
| C7:C8 | 1.384 |
| C8-F9 | 1.344 |
| C8:C10 | 1.381 |
| C10:C11 | 1.392 |
| C3=N12 | 1.285 |
| N12-O13 | 1.391 |
| C11:C5 | 1.391 |

| angle | value (degrees) |
| --- | --- |
| C1-C2-C3 | 176.5 |
| C2-C3-C4 | 118.8 |
| C2-C3-N12 | 124.0 |
| C4-C3-N12 | 117.2 |
| C3-C4-C5 | 111.7 |
| C4-C5-C6 | 119.9 |
| C4-C5-C11 | 121.2 |
| C6-C5-C11 | 118.9 |
| C5-C6-C7 | 121.0 |
| C6-C7-C8 | 118.4 |
| C7-C8-F9 | 118.8 |
| C7-C8-C10 | 122.3 |
| F9-C8-C10 | 118.9 |
| C8-C10-C11 | 118.4 |

### C#C/C(Cc1ccc([N+](=O)[O-])cc1)=N\O

| bond | length (Å) |
| --- | --- |
| C1#C2 | 1.206 |
| C2-C3 | 1.428 |
| C3-C4 | 1.504 |
| C4-C5 | 1.508 |
| C5:C6 | 1.393 |
| C6:C7 | 1.389 |
| C7:C8 | 1.384 |
| C8-N9 | 1.468 |
| N9=O10 | 1.222 |
| N9-O11 | 1.222 |
| C8:C12 | 1.387 |
| C12:C13 | 1.386 |
| C3=N14 | 1.284 |
| N14-O15 | 1.389 |
| C13:C5 | 1.396 |

| angle | value (degrees) |
| --- | --- |
| C1-C2-C3 | 176.1 |
| C2-C3-C4 | 118.7 |
| C2-C3-N14 | 124.3 |
| C4-C3-N14 | 117.1 |
| C3-C4-C5 | 111.2 |
| C4-C5-C6 | 121.1 |
| C4-C5-C13 | 119.6 |
| C6-C5-C13 | 119.3 |
| C5-C6-C7 | 120.8 |
| C6-C7-C8 | 118.4 |
| C7-C8-N9 | 118.8 |
| C7-C8-C12 | 122.3 |
| N9-C8-C12 | 118.8 |
| C8-N9-O10 | 117.6 |

### C#CC/C(=N/O)P(C)C

| bond | length (Å) |
| --- | --- |
| C1#C2 | 1.205 |
| C2-C3 | 1.463 |
| C3-C4 | 1.513 |
| C4=N5 | 1.281 |
| N5-O6 | 1.405 |
| C4-P7 | 1.839 |
| P7-C8 | 1.839 |
| P7-C9 | 1.840 |

| angle | value (degrees) |
| --- | --- |
| C1-C2-C3 | 178.9 |
| C2-C3-C4 | 112.1 |
| C3-C4-N5 | 113.6 |
| C3-C4-P7 | 122.0 |
| N5-C4-P7 | 124.1 |
| C4-N5-O6 | 111.5 |
| C4-P7-C8 | 99.9 |
| C4-P7-C9 | 101.0 |
| C8-P7-C9 | 98.1 |